A relaxed molecule, computed positions (bohr). Atoms in the order of the SMILES, hydrogens last

N#C[C@](O)(S)Cc1ccncc1

20
N#C[C@](O)(S)Cc1ccncc1
N 5.709 2.687 -5.455
C 3.923 2.007 -4.398
C 1.643 1.091 -3.058
O 0.616 -1.013 -4.303
S -0.512 3.791 -3.053
C 2.425 0.215 -0.403
C 0.230 -0.488 1.252
C -0.564 1.109 3.184
C -2.611 0.404 4.672
N -3.894 -1.745 4.359
C -3.116 -3.271 2.506
C -1.092 -2.739 0.920
H -0.120 -0.447 -5.866
H -2.236 2.640 -1.600
H 3.517 1.726 0.467
H 3.668 -1.407 -0.674
H 0.396 2.879 3.536
H -3.251 1.622 6.186
H -4.167 -5.010 2.278
H -0.563 -4.051 -0.552

Angles: N1–C2–C3 179°, C2–C3–O4 111°, C2–C3–S5 105°, C2–C3–C6 108°, O4–C3–S5 112°, O4–C3–C6 107°, S5–C3–C6 114°, C3–C6–C7 114°, C6–C7–C8 121°, C6–C7–C12 122°, C8–C7–C12 117°, C7–C8–C9 119°, C8–C9–N10 124°, C9–N10–C11 117°, N10–C11–C12 124°, C7–C12–C11 119°